Distorted molecules: calculated positions (Å) and forces (kcal/mol/Å, ±0.2); atoms in the order of the SMILES, hydrogens last

# OCCCC(=S)OCC(F)F

Energy above the relaxed shape: 6.2 kcal/mol

{"atoms": ["O", "C", "C", "C", "C", "S", "O", "C", "C", "F", "F", "H", "H", "H", "H", "H", "H", "H", "H", "H", "H"],
 "positions": [[-0.814, 1.476, 0.101], [0.447, 2.075, 0.281], [1.374, 1.599, -0.814], [1.84, 0.133, -0.699], [0.668, -0.825, -0.757], [-0.02, -1.331, -2.138], [0.332, -1.229, 0.514], [-0.781, -2.086, 0.624], [-2.078, -1.326, 0.65], [-2.098, -0.515, 1.733], [-3.106, -2.167, 0.757], [-1.285, 1.46, 0.941], [0.891, 1.81, 1.279], [0.361, 3.224, 0.191], [0.861, 1.72, -1.809], [2.313, 2.246, -0.861], [2.473, -0.116, -1.484], [2.319, 0.018, 0.282], [-0.673, -2.59, 1.581], [-0.772, -2.828, -0.185], [-2.174, -0.675, -0.214]],
 "forces": [[-7.6, -2.2, 3.7], [15.4, 33.6, 10.2], [19.2, 12.3, -33.7], [-43.1, 11.4, 44.2], [7.9, -3.4, 21.7], [-1.5, 0.9, 0.4], [5.7, 13.2, -28.4], [-0.2, -23.2, 6.1], [17.0, 17.8, -17.3], [-1.5, 5.8, 16.0], [-10.0, -11.3, -0.3], [4.0, 0.2, -4.6], [-10.3, 7.6, -16.8], [3.0, -37.3, 7.7], [9.3, -0.5, 20.9], [-28.9, -16.5, 4.8], [28.9, -6.8, -29.2], [2.7, -3.6, -7.0], [0.9, -1.2, 1.5], [-4.0, 6.3, 4.5], [-6.6, -2.9, -4.3]]}

# O=C(CCO)O/N=C\C1CC1

Energy above the relaxed shape: 103.8 kcal/mol

{"atoms": ["O", "C", "C", "C", "O", "O", "N", "C", "C", "C", "C", "H", "H", "H", "H", "H", "H", "H", "H", "H", "H", "H"],
 "positions": [[2.551, 0.335, -0.862], [1.764, -0.15, -0.205], [2.002, -1.198, 0.781], [3.549, -1.605, 0.943], [3.922, -2.095, -0.456], [0.568, 0.325, -0.171], [-0.438, -0.276, 0.743], [-1.612, 0.234, 0.42], [-2.087, 1.065, -0.563], [-3.596, 0.921, -0.99], [-3.187, 1.952, -0.153], [1.439, -2.052, 0.541], [1.844, -0.835, 1.86], [3.715, -2.205, 1.507], [4.121, -0.647, 1.037], [3.837, -1.434, -1.048], [-2.366, -0.225, 1.067], [-1.321, 1.429, -1.134], [-3.683, 1.013, -2.157], [-4.0, 0.115, -0.696], [-3.574, 1.926, 0.792], [-3.232, 2.958, -0.687]],
 "forces": [[117.5, 72.0, -112.0], [-50.5, -71.5, 117.4], [83.6, -17.1, 92.4], [-105.9, 335.4, -384.3], [14.7, -92.4, 115.4], [-100.6, 36.9, -9.9], [-19.0, 31.3, -30.8], [40.8, -91.8, 75.9], [-30.3, 16.4, -9.6], [82.1, 54.5, -164.8], [-6.8, 111.5, -38.6], [-19.6, -26.3, 3.4], [-20.7, -8.1, -38.2], [79.3, -294.7, 271.2], [-9.2, -22.1, 12.8], [-12.6, 84.5, -56.3], [4.9, 3.5, 2.9], [26.0, 24.4, -48.0], [-0.8, 7.1, 57.9], [-70.5, -130.1, 57.9], [-10.8, 4.6, 55.9], [8.3, -28.1, 29.4]]}